Bonds broken and formed, calculated (isolated molecules, 298.15 K, bond dissociation enthalpies in kJ/mol, from a machine-learned potential, ±3 kJ/mol)

Cc1cccc(C(=O)C[N+](=O)[O-])c1 + chlorine, ClCl → Cc1cccc(Cl)c1 + O=C(Cl)C[N+](=O)[O-]
Broken: C-C in Cc1cccc(C(=O)C[N+](=O)[O-])c1 417, Cl-Cl in chlorine, ClCl 242
Formed: C-Cl in Cc1cccc(Cl)c1 406, C-Cl in O=C(Cl)C[N+](=O)[O-] 345
ΔH = 659 - 751 = -92 kJ/mol

OCc1c[nH]c2cc(-c3ccccc3)ccc12 + hydrogen chloride, Cl → Clc1c[nH]c2cc(-c3ccccc3)ccc12 + methanol, CO
Broken: C-C in OCc1c[nH]c2cc(-c3ccccc3)ccc12 448, Cl-H in hydrogen chloride, Cl 431
Formed: C-Cl in Clc1c[nH]c2cc(-c3ccccc3)ccc12 427, C-H in methanol, CO 402
ΔH = 879 - 829 = 50 kJ/mol